**Reaction enthalpies from bond strengths (computed, gas phase, 298.15 K, bond dissociation enthalpies in kJ/mol, machine-learned potential, ±1.8 kJ/mol)**

O=C(O)OCO + [H][H] → COC(=O)O + O
Broken: C-O in O=C(O)OCO 424.6, H-H in [H][H] 435.4
Formed: C-H in COC(=O)O 419.0, O-H in O 496.4
ΔH = 860.0 - 915.4 = -55.4 kJ/mol

O=C(O)OCS + N → NC(=O)O + OCS
Broken: C-O in O=C(O)OCS 422.3, N-H in N 448.6
Formed: C-N in NC(=O)O 435.2, O-H in OCS 441.8
ΔH = 870.9 - 877.0 = -6.1 kJ/mol

O=C(O)OC[N+](=O)[O-] + CCl → COC(=O)O + O=[N+]([O-])CCl
Broken: O-C in O=C(O)OC[N+](=O)[O-] 364.4, C-Cl in CCl 349.7
Formed: O-C in COC(=O)O 369.3, C-Cl in O=[N+]([O-])CCl 322.9
ΔH = 714.1 - 692.2 = 21.9 kJ/mol